Conformers (computed, isolated molecules, atoms numbered as in the SMILES, hydrogens last, from a machine-learned potential, ±0.1 kcal/mol):

**C=C[C@H](N/C=C\[N+](=O)[O-])C(=O)OC**

conformer: shape | energy above the lowest (kcal/mol)
1: C1-C2-C3-N4 1°; C2-C3-N4-C5 83°; C3-N4-C5-C6 -171°; C5-C6-N7-O8 -1°; C2-C3-C10-O11 -74°; hydrogen bond N4-H···O8 1.96 Å | 0.00
2: C1-C2-C3-N4 -122°; C2-C3-N4-C5 64°; C3-N4-C5-C6 -180°; C5-C6-N7-O8 0°; C2-C3-C10-O11 106°; hydrogen bond N4-H···O8 2.00 Å | 0.06
3: C1-C2-C3-N4 -6°; C2-C3-N4-C5 -67°; C3-N4-C5-C6 179°; C5-C6-N7-O8 -1°; C2-C3-C10-O11 110°; hydrogen bond N4-H···O8 1.92 Å | 0.39
4: C1-C2-C3-N4 116°; C2-C3-N4-C5 -56°; C3-N4-C5-C6 -170°; C5-C6-N7-O8 180°; C2-C3-C10-O11 83°; hydrogen bond N4-H···O9 1.92 Å | 0.41

**CC(=O)c1ccc(NS(=O)(=O)c2ccoc2)cn1**

1: C1-C2-C4-C5 180°; C6-C7-N8-S9 47°; C7-N8-S9-O10 169°; N8-S9-C12-C13 75° | 0.00
2: C1-C2-C4-C5 -179°; C6-C7-N8-S9 -60°; C7-N8-S9-O10 55°; N8-S9-C12-C13 74° | 0.19
3: C1-C2-C4-C5 -178°; C6-C7-N8-S9 -120°; C7-N8-S9-O10 -58°; N8-S9-C12-C13 -76° | 0.83
4: C1-C2-C4-C5 180°; C6-C7-N8-S9 -125°; C7-N8-S9-O10 171°; N8-S9-C12-C13 -78° | 0.86
5: C1-C2-C4-C5 180°; C6-C7-N8-S9 -86°; C7-N8-S9-O10 167°; N8-S9-C12-C13 -69° | 2.53

**NN[C@](O)(c1nncn1C(N)=O)[C@H]1COCSC1**

1: H19-N1-N2-C3 -31°; N1-N2-C3-O4 168°; N2-C3-O4-H22 130°; N2-C3-C5-N6 -109°; C8-N9-C10-N11 -171°; C3 on C13 axial; hydrogen bond O4-H···O15 1.86 Å; hydrogen bond N11-H···O4 1.76 Å | 0.00
2: H19-N1-N2-C3 99°; N1-N2-C3-O4 45°; N2-C3-O4-H22 -35°; N2-C3-C5-N6 -6°; C8-N9-C10-N11 158°; C3 on C13 axial; hydrogen bond N2-H···O15 2.23 Å; hydrogen bond N11-H···O4 1.79 Å | 0.57
3: H19-N1-N2-C3 89°; N1-N2-C3-O4 52°; N2-C3-O4-H22 -35°; N2-C3-C5-N6 -17°; C8-N9-C10-N11 45°; C3 on C13 equatorial | 1.19
4: H19-N1-N2-C3 -82°; N1-N2-C3-O4 -167°; N2-C3-O4-H22 35°; N2-C3-C5-N6 -25°; C8-N9-C10-N11 157°; C3 on C13 equatorial; hydrogen bond N11-H···O4 1.79 Å | 1.93
5: H19-N1-N2-C3 -70°; N1-N2-C3-O4 58°; N2-C3-O4-H22 -119°; N2-C3-C5-N6 130°; C8-N9-C10-N11 -52°; C3 on C13 equatorial; hydrogen bond O4-H···N6 2.03 Å | 2.38

**N#CC(=C=O)CCF**

1: C2-C3-C6-C7 -73°; C3-C6-C7-F8 -65° | 0.00
2: C2-C3-C6-C7 -67°; C3-C6-C7-F8 176° | 0.72